Computed positions (Å), relaxed positions (Å), forces (eV/Å, ±0.009) and work on the way back, half of force times distance (eV), a distorted molecule. Atoms in the order of the SMILES, hydrogens last

C#CCCC(=O)CC(=O)OC

Positions:
C1 2.551 2.419 -3.067
C2 2.502 1.793 -2.039
C3 2.412 1.017 -0.804
C4 1.156 0.156 -0.774
C5 1.060 -0.672 0.480
O6 1.939 -0.706 1.311
C7 -0.200 -1.500 0.662
C8 -1.386 -0.998 1.001
O9 -1.384 0.567 1.061
O10 -2.459 -1.392 1.277
C11 -3.636 -0.648 1.626
H12 2.605 2.978 -3.968
H13 3.294 0.387 -0.700
H14 2.410 1.689 0.054
H15 0.258 0.772 -0.844
H16 1.133 -0.523 -1.632
H17 -0.040 -2.222 1.460
H18 -0.441 -2.046 -0.251
H19 -3.453 -0.054 2.517
H20 -3.919 0.011 0.809
H21 -4.403 -1.389 1.808

Relaxed positions:
C1 2.551 2.419 -3.067
C2 2.502 1.793 -2.039
C3 2.412 1.017 -0.804
C4 1.156 0.156 -0.774
C5 1.060 -0.672 0.480
O6 1.939 -0.706 1.311
C7 -0.200 -1.500 0.662
C8 -1.386 -0.636 1.015
O9 -1.384 0.567 1.061
O10 -2.459 -1.392 1.277
C11 -3.636 -0.648 1.626
H12 2.605 2.978 -3.968
H13 3.294 0.387 -0.700
H14 2.410 1.689 0.054
H15 0.258 0.772 -0.844
H16 1.133 -0.523 -1.632
H17 -0.040 -2.222 1.460
H18 -0.441 -2.046 -0.251
H19 -3.453 -0.054 2.517
H20 -3.919 0.011 0.809
H21 -4.403 -1.389 1.808

Forces:
C1 0.005 -0.005 0.001
C2 -0.011 -0.011 -0.018
C3 0.031 -0.051 0.040
C4 -0.086 -0.083 -0.106
C5 -0.091 1.070 0.315
O6 -0.328 -0.273 -0.197
C7 3.654 -4.473 -1.116
C8 0.433 17.652 0.551
O9 0.620 -6.726 -0.451
O10 -6.177 -6.184 1.435
C11 -0.051 0.703 0.019
H12 -0.001 -0.004 0.011
H13 0.018 0.015 -0.003
H14 -0.016 -0.001 0.001
H15 -0.039 -0.052 0.108
H16 0.036 -0.005 -0.019
H17 0.774 -0.708 -0.114
H18 0.603 -0.598 -0.302
H19 0.232 -0.030 -0.114
H20 0.261 -0.054 0.004
H21 0.136 -0.180 -0.045

Work:
C1 0.000
C2 0.000
C3 0.000
C4 0.000
C5 0.000
O6 0.000
C7 0.000
C8 3.199
O9 0.000
O10 0.000
C11 0.000
H12 0.000
H13 0.000
H14 0.000
H15 0.000
H16 0.000
H17 0.000
H18 0.000
H19 0.000
H20 0.000
H21 0.000

Sum of the work: 3.199 eV. Energy above the relaxed shape: 3.937 eV